## Effects of one substituent (computed, gas phase, 298.15 K, from a machine-learned potential, ±2 kJ/mol)

### Bond dissociation enthalpy

substituent	molecule	product	bond dissociation enthalpy (kJ/mol)
mercapto	NCCC(F)S	NC[CH]C(F)S + [H]	416.0
methylsulfonyl	CS(=O)(=O)C(F)CCN	CS(=O)(=O)C(F)[CH]CN + [H]	418.4
cyclobutyl	NCCC(F)C1CCC1	NC[CH]C(F)C1CCC1 + [H]	418.6
isopropyl	CC(C)C(F)CCN	CC(C)C(F)[CH]CN + [H]	419.4
H	NCCCF	NC[CH]CF + [H]	419.8
cyclopropyl	NCCC(F)C1CC1	NC[CH]C(F)C1CC1 + [H]	421.7
hydroxy	NCCC(O)F	NC[CH]C(O)F + [H]	426.8

substituent	molecule	product	bond dissociation enthalpy (kJ/mol)
2-thienyl	NCC(C=O)Cc1cccs1	NCC([CH]c1cccs1)C=O + [H]	358.3
mercapto	NCC(C=O)CS	NCC([CH]S)C=O + [H]	390.8
cyclopropyl	NCC(C=O)CC1CC1	NCC([CH]C1CC1)C=O + [H]	401.3
silyl	NCC(C=O)C[SiH3]	NCC([CH][SiH3])C=O + [H]	402.3
tert-butyl	CC(C)(C)CC(C=O)CN	CC(C)(C)[CH]C(C=O)CN + [H]	407.9
carboxymethyl	NCC(C=O)CCC(=O)O	NCC([CH]CC(=O)O)C=O + [H]	408.7
trifluoromethoxy	NCC(C=O)COC(F)(F)F	NCC([CH]OC(F)(F)F)C=O + [H]	411.7
H	CC(C=O)CN	[CH2]C(C=O)CN + [H]	425.0

### Oxime formation with NO

substituent	molecule	product	reaction enthalpy (kJ/mol)
hydroxymethyl	COC(CC=O)CCO	COC(CC=NO)CCO + O	-59.2
methoxycarbonyl	COC(=O)CC(CC=O)OC	COC(=O)CC(CC=NO)OC + O	-56.6
methoxy	COCC(CC=O)OC	COCC(CC=NO)OC + O	-56.2
H	COC(C)CC=O	COC(C)CC=NO + O	-55.7
4-methylphenyl	COC(CC=O)Cc1ccc(C)cc1	COC(CC=NO)Cc1ccc(C)cc1 + O	-55.0
2-hydroxyethyl	COC(CC=O)CCCO	COC(CC=NO)CCCO + O	-54.5
dimethylphosphino	COC(CC=O)CP(C)C	COC(CC=NO)CP(C)C + O	-53.9
acetoxy	COC(CC=O)COC(C)=O	COC(CC=NO)COC(C)=O + O	-51.4